**Reaction enthalpies from bond strengths (computed, isolated molecules, 298.15 K, bond dissociation enthalpies in kJ/mol, machine-learned potential, ±1.9 kJ/mol)**

COCC(=O)N(C)CF + C -> COC + CC(=O)N(C)CF; broken O-C in COCC(=O)N(C)CF 338, C-H in C 438; formed O-C in COC 349, C-H in CC(=O)N(C)CF 414; ΔH 776 - 763 = 13 kJ/mol

SCCCBr + O -> OCCCBr + S; broken C-S in SCCCBr 316, O-H in O 496; formed C-O in OCCCBr 398, S-H in S 380; ΔH 812 - 778 = 34 kJ/mol

FC(F)C1=NOCC1 + [H][H] -> FCC1=NOCC1 + F; broken C-F in FC(F)C1=NOCC1 442, H-H in [H][H] 435; formed C-H in FCC1=NOCC1 361, F-H in F 570; ΔH 877 - 931 = -54 kJ/mol